**Calculated conformers (gas phase, atoms numbered as in the SMILES, hydrogens last, ±0.4 kJ/mol)**

CS[C@@H]1CC[C@@H]2CC[C@@H](OCNN)C[C@H]2C1

| conformer | shape | energy above the lowest (kJ/mol) |
| --- | --- | --- |
| 1 | C1-S2-C3-C4 -73°; C8-C9-O10-C11 -87°; C9-O10-C11-N12 -79°; O10-C11-N12-N13 -51°; C11-N12-N13-H34 28° | 0.0 |
| 2 | C1-S2-C3-C4 -179°; C8-C9-O10-C11 -168°; C9-O10-C11-N12 162°; O10-C11-N12-N13 -56°; C11-N12-N13-H34 31° | 2.3 |
| 3 | C1-S2-C3-C4 -72°; C8-C9-O10-C11 -65°; C9-O10-C11-N12 99°; O10-C11-N12-N13 52°; C11-N12-N13-H34 87° | 3.6 |
| 4 | C1-S2-C3-C4 -72°; C8-C9-O10-C11 -103°; C9-O10-C11-N12 73°; O10-C11-N12-N13 60°; C11-N12-N13-H34 -77° | 8.4 |
| 5 | C1-S2-C3-C4 -74°; C8-C9-O10-C11 72°; C9-O10-C11-N12 -156°; O10-C11-N12-N13 64°; C11-N12-N13-H34 -79° | 11.8 |

CS[C@@H]1CC[C@@H]2CC[C@H](OCNN)C[C@H]2C1

| conformer | shape | energy above the lowest (kJ/mol) |
| --- | --- | --- |
| 1 | C1-S2-C3-C4 -72°; C8-C9-O10-C11 170°; C9-O10-C11-N12 -162°; O10-C11-N12-N13 55°; C11-N12-N13-H34 87° | 0.0 |
| 2 | C1-S2-C3-C4 -71°; C8-C9-O10-C11 157°; C9-O10-C11-N12 172°; O10-C11-N12-N13 -58°; C11-N12-N13-H34 -86° | 1.2 |
| 3 | C1-S2-C3-C4 -72°; C8-C9-O10-C11 74°; C9-O10-C11-N12 178°; O10-C11-N12-N13 58°; C11-N12-N13-H34 86° | 1.5 |
| 4 | C1-S2-C3-C4 -178°; C8-C9-O10-C11 80°; C9-O10-C11-N12 -171°; O10-C11-N12-N13 64°; C11-N12-N13-H34 -81° | 4.5 |
| 5 | C1-S2-C3-C4 42°; C8-C9-O10-C11 71°; C9-O10-C11-N12 -94°; O10-C11-N12-N13 -174°; C11-N12-N13-H34 -155°; S2 on C3 axial; C7 on C6 equatorial; C14 on C15 equatorial; C5 on C6 equatorial; O10 on C9 axial; C16 on C15 equatorial | 11.6 |

CS[C@@H]1CC[C@H]2CC[C@@H](OCNN)C[C@@H]2C1

| conformer | shape | energy above the lowest (kJ/mol) |
| --- | --- | --- |
| 1 | C1-S2-C3-C4 -171°; C8-C9-O10-C11 -158°; C9-O10-C11-N12 111°; O10-C11-N12-N13 -60°; C11-N12-N13-H34 -160°; S2 on C3 equatorial; C7 on C6 equatorial; C14 on C15 equatorial; C5 on C6 equatorial; O10 on C9 axial; C16 on C15 equatorial | 0.0 |
| 2 | C1-S2-C3-C4 65°; C8-C9-O10-C11 -68°; C9-O10-C11-N12 -157°; O10-C11-N12-N13 63°; C11-N12-N13-H34 163°; S2 on C3 equatorial; C7 on C6 equatorial; C14 on C15 equatorial; C5 on C6 equatorial; O10 on C9 axial; C16 on C15 equatorial | 0.9 |
| 3 | C1-S2-C3-C4 67°; C8-C9-O10-C11 -170°; C9-O10-C11-N12 -103°; O10-C11-N12-N13 -62°; C11-N12-N13-H34 79°; S2 on C3 equatorial; C7 on C6 equatorial; C14 on C15 equatorial; C5 on C6 equatorial; O10 on C9 axial; C16 on C15 equatorial | 5.7 |
| 4 | C1-S2-C3-C4 -65°; C8-C9-O10-C11 -85°; C9-O10-C11-N12 169°; O10-C11-N12-N13 -76°; C11-N12-N13-H34 -32°; S2 on C3 equatorial; C7 on C6 equatorial; C14 on C15 equatorial; C5 on C6 equatorial; O10 on C9 axial; C16 on C15 equatorial | 11.7 |
| 5 | C1-S2-C3-C4 61°; C8-C9-O10-C11 -71°; C9-O10-C11-N12 93°; O10-C11-N12-N13 169°; C11-N12-N13-H34 -32°; S2 on C3 equatorial; C7 on C6 equatorial; C14 on C15 equatorial; C5 on C6 equatorial; O10 on C9 axial; C16 on C15 equatorial | 14.1 |